Distorted molecules: calculated positions (Å) and forces (kJ/mol/Å, ±0.9); atoms in the order of the SMILES, hydrogens last

**CS(=O)(=O)[C@@H]1O[C@@H]1CCl**

Energy above the relaxed shape: 23.4 kJ/mol

atom x y z Fx Fy Fz
C1 0.646 -2.375 0.364 -324.5 -70.7 -201.6
S2 0.661 -0.972 -0.657 -177.2 80.7 -91.1
O3 -0.575 -0.926 -1.438 151.1 -29.1 94.7
O4 1.932 -0.903 -1.294 51.5 10.0 -41.2
C5 0.643 0.365 0.527 70.6 -94.4 16.5
O6 -0.478 0.468 1.382 1.7 -16.7 -17.3
C7 -0.204 1.530 0.447 -3.7 61.5 114.0
C8 -1.211 1.808 -0.586 -53.5 8.1 -90.8
Cl9 -2.427 2.963 0.025 3.2 7.0 14.3
H10 -0.272 -2.320 0.953 12.6 -16.2 -3.3
H11 0.577 -3.213 -0.369 10.4 46.6 66.4
H12 1.470 -2.432 0.944 262.0 -13.4 167.5
H13 1.627 0.407 0.999 -20.0 18.0 -2.9
H14 0.181 2.394 0.989 -4.3 5.0 -37.6
H15 -0.729 2.294 -1.440 -18.5 -21.6 8.8
H16 -1.763 0.917 -0.896 38.5 25.1 3.6

**CC(=O)Oc1ccnc(-c2ccc(F)cc2)n1**

Energy above the relaxed shape: 43.1 kJ/mol

atom x y z Fx Fy Fz
C1 1.092 -4.800 0.907 -2.3 -0.7 -0.9
C2 0.898 -3.442 1.502 11.7 -4.6 17.1
O3 1.302 -3.063 2.562 -3.8 -2.4 -8.2
O4 0.174 -2.663 0.637 -11.9 63.6 -17.0
C5 -0.178 -1.383 1.004 32.2 156.8 -200.4
C6 -0.714 -1.080 2.248 38.2 -34.2 -78.6
C7 -1.088 0.242 2.414 -4.0 80.3 -36.2
N8 -0.953 1.166 1.462 -27.2 -32.8 93.9
C9 -0.428 0.752 0.306 -12.9 196.3 -92.0
C10 -0.271 1.748 -0.774 -17.6 68.3 0.8
C11 -0.657 3.074 -0.570 3.3 -4.1 -4.5
C12 -0.517 4.013 -1.581 -0.1 8.5 -5.1
C13 0.013 3.605 -2.792 -0.2 1.1 1.0
F14 0.152 4.510 -3.775 -0.3 0.6 -0.3
C15 0.406 2.299 -3.029 -2.8 3.2 6.3
C16 0.260 1.370 -2.009 1.0 7.0 -8.4
N17 -0.014 -0.413 -0.055 -7.6 -508.9 343.6
H18 0.129 -5.307 0.857 1.4 0.7 -0.2
H19 1.778 -5.367 1.524 -0.7 0.6 0.6
H20 1.471 -4.709 -0.107 0.7 0.1 -1.3
H21 -0.823 -1.813 3.029 2.6 -2.3 -5.6
H22 -1.515 0.576 3.350 -0.9 1.4 0.9
H23 -1.065 3.358 0.388 -0.6 0.1 0.5
H24 -0.809 5.044 -1.444 0.9 -2.0 -1.0
H25 0.814 2.029 -3.990 0.9 -0.9 -2.1
H26 0.555 0.343 -2.161 0.1 4.1 -2.3